Bond lengths and angles of NC(=O)[C@H]1CN(S)CCO1 (calculated, isolated molecules, atoms numbered as in the SMILES, hydrogens last)

| bond | length (Å) |
| --- | --- |
| N1-C2 | 1.348 |
| C2=O3 | 1.217 |
| C2-C4 | 1.520 |
| C4-C5 | 1.520 |
| C5-N6 | 1.459 |
| N6-S7 | 1.691 |
| N6-C8 | 1.459 |
| C8-C9 | 1.515 |
| C9-O10 | 1.420 |
| O10-C4 | 1.417 |

| angle | value (degrees) |
| --- | --- |
| N1-C2-O3 | 124.5 |
| N1-C2-C4 | 115.2 |
| O3-C2-C4 | 120.3 |
| C2-C4-C5 | 109.9 |
| C2-C4-O10 | 110.0 |
| C5-C4-O10 | 111.0 |
| C4-C5-N6 | 108.8 |
| C5-N6-S7 | 113.9 |
| C5-N6-C8 | 110.8 |
| S7-N6-C8 | 114.0 |
| N6-C8-C9 | 109.0 |
| C8-C9-O10 | 111.0 |
| C9-O10-C4 | 110.7 |